Proton affinity by substituent (calculated, gas phase, 298.15 K, machine-learned potential, ±0.03 eV):

substituent: molecule, product, proton affinity (eV)
4-(trifluoromethyl)phenyl: O=CCC(Cc1ccc(C(F)(F)F)cc1)B(O)O, OB(O)C(CC=[OH+])Cc1ccc(C(F)(F)F)cc1, 8.759
H: CC(CC=O)B(O)O, CC(CC=[OH+])B(O)O, 8.439
vinyl: C=CCC(CC=O)B(O)O, C=CCC(CC=[OH+])B(O)O, 8.940
carboxymethyl: O=CCC(CCC(=O)O)B(O)O, O=C(O)CCC(CC=[OH+])B(O)O, 8.571
hydroxymethyl: O=CCC(CCO)B(O)O, OCCC(CC=[OH+])B(O)O, 8.504
aminomethyl: NCCC(CC=O)B(O)O, NCCC(CC=[OH+])B(O)O, 8.958
dimethylphosphino: CP(C)CC(CC=O)B(O)O, CP(C)CC(CC=[OH+])B(O)O, 8.519